**Enthalpies of isomers (calculated, gas phase, 298.15 K)**

C5H4F2O3 (±0.5 kcal/mol)

| isomer | enthalpy above the lowest of these (kcal/mol) |
| --- | --- |
| O=CC(=O)CC(=O)C(F)F | 38.8 |
| O=C1C[C@H](C(F)F)C(=O)O1 | 0.0 |

C6H10O2 (±0.18 kcal/mol)

| isomer | enthalpy above the lowest of these (kcal/mol) |
| --- | --- |
| C1CO[C@H]2OC[C@@H]2C1 | 15.5 |
| C1CO[C@H]2OC[C@H]2C1 | 0.0 |

C11H14N2O2 (±0.7 kcal/mol)

| isomer | enthalpy above the lowest of these (kcal/mol) |
| --- | --- |
| COC[C@](N)(C#N)COc1ccccc1 | 0.0 |
| N[C@H](CC1CC1)c1ccc([N+](=O)[O-])cc1 | 49.5 |
| C=C(C)[C@H](N)Cc1ccc([N+](=O)[O-])cc1 | 40.3 |
| C=C(C)C[C@H](N)c1ccc([N+](=O)[O-])cc1 | 39.7 |

C11H11FN2O4S (±0.3 kcal/mol)

| isomer | enthalpy above the lowest of these (kcal/mol) |
| --- | --- |
| CC(=O)c1cc(F)cnc1/C=C(/C=N\O)S(C)(=O)=O | 2.6 |
| CC(=O)c1cc(F)cnc1/C=C(\C=N\O)S(C)(=O)=O | 0.0 |
| CC(=O)c1cc(F)cnc1/C=C(/C=N/O)S(C)(=O)=O | 1.3 |
| CC(=O)c1cc(F)cnc1/C=C(\C=N/O)S(C)(=O)=O | 0.9 |

C5H8O5S (±0.2 kcal/mol)

| isomer | enthalpy above the lowest of these (kcal/mol) |
| --- | --- |
| CS(=O)(=O)C(=O)/C=C/C(O)O | 0.0 |
| CS(=O)(=O)C(=O)/C=C\C(O)O | 1.6 |

C18H28N2O3 (±1 kcal/mol)

| isomer | enthalpy above the lowest of these (kcal/mol) |
| --- | --- |
| CC(=O)[C@]1(C(=O)N[C@]23CC[C@H]2NC[C@@H]2CCC[C@H]23)CCCCO1 | 13.4 |
| CNC1(C(=O)C[C@](C)(COc2cc[nH]c2)CC(C)=O)CCCC1 | 24.2 |
| C[C@H]1NCCc2c(CCO)c(CN[C@@H]3CCCCO3)cc(O)c21 | 9.1 |
| CC(=O)NCOc1ccc(CCO)cc1CNC1CCCCC1 | 0.0 |

C12H12O (±0.2 kcal/mol)

| isomer | enthalpy above the lowest of these (kcal/mol) |
| --- | --- |
| C#CC[C@H]1O[C@H]1c1ccc(C)cc1 | 0.5 |
| C#CC[C@H]1O[C@@H]1c1ccc(C)cc1 | 0.0 |

C10H9NO (±0.5 kcal/mol)

| isomer | enthalpy above the lowest of these (kcal/mol) |
| --- | --- |
| C#C/C=C/OCc1ccncc1 | 45.8 |
| C=COCc1ccc(C#N)cc1 | 7.3 |
| C=C[C@H](O)c1ccc(C#N)cc1 | 0.5 |
| N#C/C=C/[C@H](O)c1ccccc1 | 0.0 |
| C#C/C=C\[C@H](O)c1ccncc1 | 38.3 |